Bond dissociation enthalpies (computed, gas phase, 298.15 K, ±0.6 kcal/mol):

CCOCc1ccc(C(F)(F)F)cc1:

bond: radicals formed | bond dissociation enthalpy (kcal/mol)
- C-F: CCOCc1ccc([C](F)F)cc1 + fluorine atom ([F]) | 119.3
- C-H: CCOCc1c[c]c(C(F)(F)F)cc1 + hydrogen atom ([H]) | 114.0
- C-H: CCOCc1[c]cc(C(F)(F)F)cc1 + hydrogen atom ([H]) | 113.0
- C-C: CCOCc1cc[c]cc1 + F[C](F)F | 110.8
- C-H: [CH2]COCc1ccc(C(F)(F)F)cc1 + hydrogen atom ([H]) | 102.5
- C-C: [CH2]OCC + FC(F)(F)c1cc[c]cc1 | 99.5
- C-H: C[CH]OCc1ccc(C(F)(F)F)cc1 + hydrogen atom ([H]) | 95.4
- C-C: methyl radical ([CH3]) + [CH2]OCc1ccc(C(F)(F)F)cc1 | 88.0
- C-O: ethyl radical ([CH2]C) + [O]Cc1ccc(C(F)(F)F)cc1 | 86.1
- C-H: CCO[CH]c1ccc(C(F)(F)F)cc1 + hydrogen atom ([H]) | 82.2
- C-O: CC[O] + [CH2]c1ccc(C(F)(F)F)cc1 | 73.0

NC(=O)C1CCC(=O)C(N)C1:

- N-H: [NH]C(=O)C1CCC(=O)C(N)C1 + hydrogen atom ([H]) | 112.2
- N-H: [NH]C1CC(C(N)=O)CCC1=O + hydrogen atom ([H]) | 100.6
- C-H: NC(=O)C1[CH]CC(=O)C(N)C1 + hydrogen atom ([H]) | 98.7
- C-N: amino radical ([NH2]) + NC1CC([C]=O)CCC1=O | 98.6
- C-H: NC(=O)C1[CH]C(N)C(=O)CC1 + hydrogen atom ([H]) | 98.0
- C-H: NC(=O)[C]1CCC(=O)C(N)C1 + hydrogen atom ([H]) | 92.5
- C-H: NC(=O)C1C[CH]C(=O)C(N)C1 + hydrogen atom ([H]) | 91.6
- C-C: N[C]=O + NC1C[CH]CCC1=O | 85.8
- C-N: NC(=O)C1C[CH]C(=O)CC1 + amino radical ([NH2]) | 81.1
- C-H: N[C]1CC(C(N)=O)CCC1=O + hydrogen atom ([H]) | 74.2